# Computed conformers (gas phase, atoms numbered as in the SMILES, hydrogens last, ±0.1 kcal/mol)

## Nc1ccc(/C=C\C=N\C(=O)O)cc1

conformer: shape | relative energy (kcal/mol)
1: H15-N1-C2-C3 25°; C4-C5-C6-C7 -147°; C6-C7-C8-N9 -174°; C8-N9-C10-O11 -13°; N9-C10-O12-H22 1° | 0.00
2: H15-N1-C2-C3 -23°; C4-C5-C6-C7 -34°; C6-C7-C8-N9 174°; C8-N9-C10-O11 14°; N9-C10-O12-H22 -1° | 0.11
3: H15-N1-C2-C3 26°; C4-C5-C6-C7 -36°; C6-C7-C8-N9 173°; C8-N9-C10-O11 -25°; N9-C10-O12-H22 179° | 0.43
4: H15-N1-C2-C3 -23°; C4-C5-C6-C7 -36°; C6-C7-C8-N9 173°; C8-N9-C10-O11 -22°; N9-C10-O12-H22 179° | 0.52

## Nc1ccc(/C=C/C=N\C=O)cc1

1: H14-N1-C2-C3 25°; C4-C5-C6-C7 4°; C6-C7-C8-N9 -177°; C8-N9-C10-O11 -65° | 0.00
2: H14-N1-C2-C3 24°; C4-C5-C6-C7 -175°; C6-C7-C8-N9 -177°; C8-N9-C10-O11 -64° | 0.04
3: H14-N1-C2-C3 158°; C4-C5-C6-C7 -176°; C6-C7-C8-N9 24°; C8-N9-C10-O11 -107° | 3.33

## Nc1ccc(/C=C/C=N/CO)cc1

1: H14-N1-C2-C3 -26°; C4-C5-C6-C7 176°; C6-C7-C8-N9 -180°; C8-N9-C10-O11 128°; N9-C10-O11-H23 44° | 0.00
2: H14-N1-C2-C3 27°; C4-C5-C6-C7 -173°; C6-C7-C8-N9 -179°; C8-N9-C10-O11 1°; N9-C10-O11-H23 178° | 0.69
3: H14-N1-C2-C3 157°; C4-C5-C6-C7 176°; C6-C7-C8-N9 1°; C8-N9-C10-O11 -128°; N9-C10-O11-H23 -45° | 2.73

## Nc1ccc(/C=C/C=N\CO)cc1

1: H14-N1-C2-C3 157°; C4-C5-C6-C7 -180°; C6-C7-C8-N9 -180°; C8-N9-C10-O11 173°; N9-C10-O11-H23 18° | 0.00
2: H14-N1-C2-C3 -26°; C4-C5-C6-C7 3°; C6-C7-C8-N9 -177°; C8-N9-C10-O11 -64°; N9-C10-O11-H23 -59° | 1.28
3: H14-N1-C2-C3 -158°; C4-C5-C6-C7 9°; C6-C7-C8-N9 -176°; C8-N9-C10-O11 -66°; N9-C10-O11-H23 -58° | 1.32
4: H14-N1-C2-C3 -157°; C4-C5-C6-C7 179°; C6-C7-C8-N9 179°; C8-N9-C10-O11 -179°; N9-C10-O11-H23 -178° | 3.70

## Nc1ccc(/C=C\C=N\CO)cc1

1: H14-N1-C2-C3 25°; C4-C5-C6-C7 39°; C6-C7-C8-N9 -174°; C8-N9-C10-O11 -126°; N9-C10-O11-H23 -45° | 0.00
2: H14-N1-C2-C3 -158°; C4-C5-C6-C7 38°; C6-C7-C8-N9 -173°; C8-N9-C10-O11 -126°; N9-C10-O11-H23 -45° | 0.04
3: H14-N1-C2-C3 26°; C4-C5-C6-C7 -144°; C6-C7-C8-N9 -173°; C8-N9-C10-O11 131°; N9-C10-O11-H23 43° | 0.18

## Nc1ccc(/C=C/C=N/Cl)cc1

1: H13-N1-C2-C3 -158°; C4-C5-C6-C7 0°; C6-C7-C8-N9 179° | 0.00
2: H13-N1-C2-C3 158°; C4-C5-C6-C7 -178°; C6-C7-C8-N9 2° | 3.14